## Calculated deprotonation enthalpies of C=CCC#CCC(C)=O (isolated molecules, 298.15 K, machine-learned potential, ±2 kJ/mol)

ion formed: atom, deprotonation enthalpy (kJ/mol)
C=CCC#C[CH-]C(C)=O: C, 1467.9
C=CCC#CCC([CH2-])=O: C, 1515.9